Distorted molecules, computed forces (kcal/mol/Å, ±0.2) and positions (Å). Atoms in the order of the SMILES, hydrogens last

O=C1OC[C@@H](c2ccc(Cl)cc2)[C@@H]1C(F)(F)F

Energy above the relaxed shape: 50.1 kcal/mol

atom Fx Fy Fz x y z
O1 -34.0 7.9 15.6 3.897 -0.805 -1.192
C2 72.8 -56.6 -33.9 2.894 -0.229 -0.802
O3 17.9 65.2 1.0 2.864 1.066 -0.773
C4 -45.4 7.9 -73.3 1.614 1.571 -0.385
C5 -94.0 -32.8 17.9 0.968 0.410 0.259
C6 30.8 -2.4 -45.1 -0.628 0.394 0.202
C7 215.6 8.4 10.9 -1.412 0.370 -1.037
C8 -28.0 -1.3 -158.8 -2.701 0.414 -1.013
C9 -101.9 13.4 165.3 -3.344 0.444 0.086
Cl10 18.2 -1.3 0.9 -5.122 0.521 0.048
C11 9.2 -25.5 23.5 -2.721 0.479 1.343
C12 -102.1 17.9 -63.2 -1.283 0.367 1.387
C13 -27.0 -18.2 -56.7 1.593 -0.793 -0.375
C14 -11.8 -34.4 -40.6 1.723 -2.021 0.468
F15 -4.2 2.0 16.9 2.500 -1.867 1.510
F16 -22.3 22.1 23.5 2.278 -3.033 -0.288
F17 33.3 1.2 3.3 0.461 -2.409 0.839
H18 29.0 -19.6 47.9 1.018 1.916 -1.375
H19 14.8 19.7 15.6 1.643 2.425 0.233
H20 5.1 13.4 8.9 1.198 0.306 1.311
H21 -46.7 -3.5 31.7 -0.701 0.405 -1.965
H22 -10.4 -1.9 5.5 -3.177 0.446 -1.986
H23 16.1 7.0 -36.1 -3.307 0.412 2.313
H24 41.0 -2.4 77.0 -0.815 0.327 2.265
H25 24.1 13.9 42.1 1.024 -1.127 -1.353

C/C=C/C(=O)Cc1ccc([N+](=O)[O-])cc1

Energy above the relaxed shape: 137.4 kcal/mol

atom Fx Fy Fz x y z
C1 39.9 86.3 71.6 -2.080 -3.021 -1.365
C2 71.6 -6.0 41.5 -0.731 -2.342 -1.133
C3 -34.5 129.6 -101.3 0.261 -2.855 -0.258
C4 -199.7 39.1 -238.2 1.472 -2.047 0.136
O5 185.6 -81.9 227.7 2.171 -2.352 0.925
C6 54.0 101.8 63.4 1.724 -0.860 -0.705
C7 -42.1 18.1 -35.8 1.040 0.426 -0.095
C8 16.8 -7.3 -33.6 1.110 0.693 1.262
C9 -31.0 36.4 82.4 0.566 1.817 1.814
C10 -9.4 28.2 -89.1 -0.213 2.669 1.100
N11 58.3 -34.0 120.2 -1.001 3.869 1.608
O12 -40.1 32.2 -55.1 -1.678 4.450 0.854
O13 5.5 -29.5 -66.2 -0.913 4.185 2.861
C14 261.3 -286.8 248.6 -0.281 2.545 -0.367
C15 63.5 39.8 329.2 0.209 1.352 -0.953
H16 -18.8 -22.6 -70.2 -2.079 -3.220 -2.356
H17 -20.5 -26.0 9.2 -1.993 -3.847 -0.715
H18 5.6 -32.3 -11.3 -2.811 -2.217 -1.051
H19 -21.6 -27.3 -0.8 -0.416 -1.367 -1.593
H20 -29.5 -102.2 77.7 0.000 -3.506 0.411
H21 -4.1 -20.2 -50.3 1.457 -0.758 -1.696
H22 -39.1 -10.1 -20.3 2.849 -0.635 -0.514
H23 10.7 -14.4 18.0 1.707 0.051 1.847
H24 7.1 -12.7 -32.5 0.581 2.040 2.926
H25 -274.2 247.1 -212.1 -0.846 3.009 -0.771
H26 -15.3 -45.1 -272.6 0.185 1.205 -1.830

COc1ccc(C2=C[C@@H]2C(F)F)cc1

Energy above the relaxed shape: 28.7 kcal/mol

atom Fx Fy Fz x y z
C1 -0.3 0.5 0.1 -3.326 2.836 -0.096
O2 0.1 -0.1 0.2 -2.873 2.042 0.985
C3 0.2 0.2 -0.4 -1.850 1.190 0.737
C4 0.2 -0.5 -0.2 -1.428 0.421 1.829
C5 0.2 -0.2 -0.6 -0.393 -0.478 1.682
C6 -0.1 0.2 0.1 0.246 -0.633 0.442
C7 5.6 3.0 -3.9 1.326 -1.569 0.274
C8 5.1 3.0 -4.2 2.156 -2.474 0.699
C9 -46.3 -51.1 -15.5 2.238 -2.152 -0.766
C10 87.0 154.4 148.9 3.293 -1.472 -1.429
F11 16.0 -43.6 -36.6 4.404 -2.120 -1.685
F12 -20.7 -5.3 -53.4 2.980 -0.625 -2.387
C13 -0.5 0.6 -0.5 -0.179 0.138 -0.635
C14 0.6 -0.8 0.1 -1.224 1.050 -0.499
H15 -0.1 0.0 -0.1 -3.700 2.214 -0.911
H16 0.3 -0.3 -0.2 -4.135 3.443 0.298
H17 -0.1 0.0 0.0 -2.531 3.485 -0.468
H18 0.0 0.0 0.3 -1.932 0.551 2.775
H19 0.0 0.1 0.2 -0.069 -1.073 2.524
H20 0.3 0.4 -1.0 2.539 -3.106 1.477
H21 -16.5 -12.6 5.8 1.847 -2.847 -1.507
H22 -30.9 -48.1 -39.5 3.749 -0.620 -0.545
H23 -0.3 0.2 0.4 0.317 0.026 -1.591
H24 0.0 0.1 0.0 -1.532 1.634 -1.351

NC(=O)[C@@H]1C[C@@H]1/C=C/Cc1ccccc1

Energy above the relaxed shape: 216.9 kcal/mol

atom Fx Fy Fz x y z
N1 63.3 -27.1 -130.7 1.071 2.570 -2.837
C2 42.4 -12.1 301.7 1.355 2.653 -1.650
O3 -87.4 59.5 -94.3 2.370 2.117 -0.958
C4 210.2 -97.6 -0.6 0.088 3.369 -0.713
C5 46.3 125.4 47.0 0.684 3.774 0.605
C6 -190.2 -159.2 40.7 -0.086 2.659 0.519
C7 -132.8 60.3 56.1 0.426 1.131 0.837
C8 14.2 52.1 -84.1 -0.317 0.256 1.639
C9 129.7 100.9 155.0 0.207 -1.072 1.920
C10 -148.2 -327.9 -279.6 -0.100 -1.983 1.071
C11 8.4 129.5 146.1 -1.068 -3.231 1.298
C12 -39.3 -80.8 -23.8 -1.660 -4.122 0.481
C13 33.0 1.9 25.7 -1.319 -4.186 -0.924
C14 -30.0 -3.8 78.9 -0.383 -3.216 -1.275
C15 -53.4 -33.1 128.0 0.134 -2.246 -0.404
H16 -82.2 15.9 -25.0 0.218 2.603 -3.226
H17 15.5 -12.0 -18.9 1.745 2.091 -3.380
H18 -101.1 79.8 -75.8 -0.428 3.855 -1.351
H19 24.2 -32.0 -17.7 0.198 4.681 1.116
H20 -11.8 11.6 -19.1 1.743 3.592 0.866
H21 75.9 -21.3 -3.2 -1.301 2.852 0.800
H22 96.3 -18.7 -4.5 1.413 1.231 0.794
H23 -4.8 11.7 15.3 -1.391 0.266 1.480
H24 -41.0 7.7 25.5 1.383 -1.033 1.781
H25 9.9 22.2 -5.9 -0.064 -1.514 2.916
H26 33.5 -28.7 -81.9 -1.573 -3.030 2.542
H27 39.5 50.3 -28.9 -2.391 -4.945 0.969
H28 -14.8 15.3 21.6 -1.484 -5.001 -1.659
H29 20.9 1.9 -75.9 -0.101 -3.049 -2.225
H30 73.9 108.5 -71.5 0.504 -1.481 -0.850

C#CC/C=C/C=C\C=C\CO

Energy above the relaxed shape: 6.3 kcal/mol

atom Fx Fy Fz x y z
C1 -0.3 -0.9 -0.4 0.979 -0.240 3.649
C2 0.4 0.9 0.4 0.520 -1.286 3.266
C3 -0.3 -0.7 -0.3 -0.038 -2.547 2.788
C4 0.5 0.2 0.5 -0.457 -2.532 1.343
C5 -0.6 -1.0 -0.4 -0.349 -1.486 0.514
C6 -0.3 -1.3 0.1 -0.771 -1.541 -0.872
C7 0.9 0.0 3.1 -0.691 -0.529 -1.761
C8 -7.9 17.4 -47.1 -0.170 0.798 -1.497
C9 46.9 12.3 145.5 -0.156 1.734 -2.518
C10 -9.4 -9.2 -18.2 0.400 3.128 -2.226
O11 -3.3 -7.8 -2.3 0.839 3.275 -0.887
H12 0.1 0.3 0.1 1.386 0.679 3.990
H13 0.2 0.1 -0.1 -0.898 -2.813 3.409
H14 -0.2 0.3 -0.1 0.697 -3.342 2.942
H15 -0.1 0.1 0.0 -0.874 -3.464 0.974
H16 0.2 0.5 0.4 0.070 -0.564 0.895
H17 0.0 -0.1 0.3 -1.184 -2.485 -1.210
H18 0.0 -0.1 0.2 -1.044 -0.712 -2.770
H19 0.4 4.5 -3.5 0.199 1.036 -0.510
H20 -28.6 -17.2 -78.2 -0.490 1.539 -3.438
H21 1.3 1.2 0.9 -0.390 3.854 -2.457
H22 0.8 1.6 0.6 1.222 3.312 -2.926
H23 -0.8 -1.0 -1.6 1.170 4.168 -0.779

C[C@@H](Cc1ccc(C#N)cc1)C(=O)O

Energy above the relaxed shape: 32.1 kcal/mol

atom Fx Fy Fz x y z
C1 -0.2 -0.1 -0.7 -2.398 2.205 0.921
C2 0.0 -2.0 -0.5 -1.517 1.000 0.584
C3 -3.4 -2.1 -8.0 -0.171 1.437 0.004
C4 41.2 17.6 99.0 0.646 0.277 -0.493
C5 -191.4 118.2 -148.9 0.554 -0.350 -1.634
C6 74.3 -89.2 -10.5 1.119 -1.352 -2.223
C7 14.8 -17.8 -2.7 2.101 -1.925 -1.412
C8 2.5 -1.4 2.3 2.849 -3.054 -1.885
N9 -0.2 -0.2 -0.6 3.452 -3.965 -2.270
C10 1.1 -1.1 0.5 2.355 -1.400 -0.145
C11 8.2 4.9 21.9 1.629 -0.306 0.306
C12 1.0 0.8 0.5 -1.313 0.200 1.848
O13 -0.6 -0.2 -0.6 -0.437 0.384 2.654
O14 -0.3 -0.3 0.1 -2.266 -0.736 2.012
H15 0.3 0.3 -0.1 -3.351 1.886 1.340
H16 0.2 0.3 0.3 -1.899 2.848 1.644
H17 0.1 -0.1 0.4 -2.595 2.784 0.020
H18 0.4 0.7 0.0 -2.039 0.361 -0.130
H19 1.1 -1.7 -0.7 0.379 1.983 0.771
H20 0.0 -0.5 -0.9 -0.367 2.126 -0.819
H21 54.7 -32.2 46.1 -0.355 0.186 -2.391
H22 -5.5 7.2 1.8 0.930 -1.761 -3.204
H23 -0.4 0.3 -0.3 3.117 -1.849 0.476
H24 2.2 -1.3 1.6 1.818 0.095 1.292
H25 0.0 0.0 0.0 -2.087 -1.164 2.860